Vibrations (calculated, isolated molecules, harmonic):

**Nc1ccc([C@H](S)c2ccccc2)cc1, C13H13NS**

Vibrational wavenumbers, cm⁻¹: 16, 34, 56, 104, 154, 175, 236, 259, 268, 279, 314, 362, 402, 409, 417, 494, 521, 540, 605, 626, 637, 646, 708, 726, 740, 775, 805, 827, 833, 847, 859, 872, 928, 956, 967, 980, 990, 1006, 1018, 1033, 1051, 1092, 1103, 1145, 1172, 1194, 1201, 1202, 1218, 1231, 1293, 1306, 1326, 1350, 1357, 1373, 1469, 1485, 1530, 1557, 1631, 1633, 1650, 1657, 1674, 2687, 3060, 3164, 3170, 3173, 3182, 3182, 3192, 3195, 3201, 3208, 3566, 3668
Zero-point energy: 592 kJ/mol
Entropy at 298.15 K (vibrations below 60 cm^-1 counted as 60): 482.8 J/(mol K)
Rotational constants (GHz): 0.973, 0.320, 0.274

**O=C(O)C[C@H](Br)c1ccccc1, C9H9BrO2**

Vibrational wavenumbers, cm⁻¹: 29, 35, 56, 103, 133, 189, 219, 258, 329, 408, 463, 523, 546, 572, 609, 629, 671, 706, 725, 790, 794, 855, 901, 932, 981, 988, 1007, 1019, 1049, 1080, 1105, 1154, 1174, 1200, 1201, 1214, 1238, 1308, 1323, 1352, 1386, 1422, 1468, 1491, 1534, 1635, 1653, 1814, 3068, 3126, 3144, 3176, 3183, 3191, 3201, 3210, 3765
Zero-point energy: 427 kJ/mol
Entropy at 298.15 K (vibrations below 60 cm^-1 counted as 60): 452.0 J/(mol K)
Rotational constants (GHz): 0.686, 0.578, 0.373